**Reaction enthalpies from bond strengths, computed (gas phase, 298.15 K, bond dissociation enthalpies in kJ/mol, ±2 kJ/mol)**

CS(=O)(=O)c1ncc(Cl)cn1 + OO → Oc1ncc(Cl)cn1 + CS(=O)(=O)O: ΔH -354.7 kJ/mol
  broken: C-S in CS(=O)(=O)c1ncc(Cl)cn1 308.6, O-O in OO 209.5
  formed: C-O in Oc1ncc(Cl)cn1 494.5, S-O in CS(=O)(=O)O 378.3